**Calculated enthalpies of homolysis (gas phase, 298.15 K, ±0.019 eV)**

NC(=S)NC=O:

bond: radicals formed, enthalpy of homolysis (eV)
- C-N: N[C]=S + [NH]C=O, 4.400
- C-N: [NH2] + O=CN[C]=S, 4.288
- N-H: [NH]C(=S)NC=O + [H], 4.288
- C-H: NC(=S)N[C]=O + [H], 4.159
- N-H: NC(=S)[N]C=O + [H], 4.076
- C-N: [NH]C(N)=S + [CH]=O, 3.921

O=CCC(=O)NCS:

- N-H: O=CCC(=O)[N]CS + [H], 4.767
- C-N: O=[C]CC=O + [NH]CS, 4.298
- C-N: [NH]C(=O)CC=O + [CH2]S, 4.017
- C-H: O=CCC(=O)N[CH]S + [H], 3.991
- C-H: O=[C]CC(=O)NCS + [H], 3.919
- C-H: O=C[CH]C(=O)NCS + [H], 3.905
- S-H: O=CCC(=O)NC[S] + [H], 3.834
- C-C: [CH2]C=O + O=[C]NCS, 3.562
- C-C: [CH]=O + [CH2]C(=O)NCS, 3.470
- C-S: [CH2]NC(=O)CC=O + [SH], 2.971